# Geometry and vibrations, computed (isolated molecules, Å, at the energy minimum)

## CC(C)(C)c1cncc(Br)c1, C9H12BrN

Vibrational wavenumbers, cm⁻¹: 39, 121, 134, 173, 232, 246, 275, 306, 315, 333, 345, 360, 384, 454, 473, 539, 589, 660, 726, 782, 880, 903, 939, 948, 957, 962, 972, 1035, 1048, 1056, 1122, 1143, 1200, 1235, 1247, 1269, 1306, 1347, 1403, 1404, 1432, 1447, 1467, 1488, 1491, 1496, 1512, 1514, 1527, 1596, 1625, 3030, 3032, 3036, 3108, 3109, 3110, 3115, 3118, 3120, 3172, 3193, 3219
Zero-point energy: 501 kJ/mol
Entropy at 298.15 K (vibrations below 60 cm^-1 counted as 60): 434.8 J/(mol K)
Rotational constants (GHz): 1.630, 0.398, 0.344

23
CC(C)(C)c1cncc(Br)c1 C9H12BrN
H 2.2789 1.1681 -1.5955
H 0.7274 2.8719 -0.5707
C -0.0171 2.0894 -0.4195
C -0.3715 -0.3402 0.0035
C 0.6799 0.7415 -0.2033
H -0.6236 2.3547 0.4465
H -1.3039 -0.0328 -1.9153
C -1.3187 -0.6008 -0.9937
H 2.3443 1.6477 0.8075
C 1.5216 0.3992 -1.4376
C -1.4517 -2.0741 1.2464
N -2.2768 -1.5217 -0.9116
H -3.1251 -2.9992 0.2608
H 1.0653 1.1344 1.9044
H 0.9094 0.3402 -2.3365
H -0.6662 2.0687 -1.2939
C 1.6110 0.8648 0.9997
C -0.4546 -1.1126 1.1577
H 2.1543 -0.0623 1.1849
H 2.0263 -0.5583 -1.3087
C -2.3437 -2.2541 0.2022
Br -1.5991 -3.1428 2.7942
H 0.2337 -0.9816 1.9784

## CC(C)(C)c1cncc(C(N)=O)c1, C10H14N2O

Vibrational wavenumbers, cm⁻¹: 40, 47, 113, 133, 166, 235, 254, 276, 310, 313, 320, 334, 336, 382, 393, 414, 460, 506, 539, 548, 594, 628, 688, 729, 773, 817, 912, 921, 947, 958, 963, 972, 985, 1040, 1052, 1056, 1098, 1137, 1151, 1217, 1242, 1247, 1279, 1310, 1351, 1388, 1402, 1404, 1432, 1467, 1477, 1488, 1491, 1497, 1512, 1514, 1527, 1614, 1630, 1644, 1758, 3029, 3030, 3034, 3106, 3107, 3110, 3113, 3114, 3118, 3163, 3197, 3198, 3603, 3737
Zero-point energy: 599 kJ/mol
Entropy at 298.15 K (vibrations below 60 cm^-1 counted as 60): 463.7 J/(mol K)
Rotational constants (GHz): 1.490, 0.498, 0.409

27
CC(C)(C)c1cncc(C(N)=O)c1 C10H14N2O
H 0.4981 0.1937 3.4379
H 0.1219 -2.1941 2.7299
C 0.0746 -1.8721 1.6889
H -1.7681 -0.7396 3.2915
H -2.5485 -1.0735 1.7481
C -0.6137 0.7762 -2.4782
H -2.6195 0.4006 0.0299
H 2.7782 1.2091 -4.3496
H -0.5720 -2.5611 1.1450
N -1.7467 0.7641 -1.7807
C -1.6769 0.3892 -0.4986
H 1.0767 -1.9443 1.2677
H 0.0975 1.5245 2.3443
H -2.2702 0.5976 2.2607
N 1.8925 1.1150 -3.8858
C 1.9014 0.4305 -2.7074
C -1.8499 -0.4085 2.2563
C 0.6205 0.4236 -1.9355
H 1.4740 0.4758 1.9956
H -0.7104 1.0540 -3.5209
H 1.1884 1.8019 -4.0751
C -0.4674 -0.4409 1.6094
O 2.8868 -0.1629 -2.3116
C 0.6614 0.0202 -0.6078
C 0.4589 0.4969 2.3909
C -0.5055 -0.0029 0.1522
H 1.6180 -0.2731 -0.1972